Calculated conformers (gas phase, atoms numbered as in the SMILES, hydrogens last, ±0.1 kcal/mol)

**CC(=O)[C@@H]1N[C@H]1[C@@H]1CO1**

conformer	shape	relative energy (kcal/mol)
1	C1-C2-C4-N5 -167°; N5-C6-C7-C8 -127°; hydrogen bond N5-H···O3 2.28 Å	0.00
2	C1-C2-C4-N5 -164°; N5-C6-C7-C8 1°; hydrogen bond N5-H···O3 2.29 Å	0.54

**CC(=O)[C@@H]1N[C@H]1[C@H]1CO1**

conformer	shape	relative energy (kcal/mol)
1	C1-C2-C4-N5 -164°; N5-C6-C7-C8 -176°; hydrogen bond N5-H···O3 2.29 Å	0.00
2	C1-C2-C4-N5 -166°; N5-C6-C7-C8 46°; hydrogen bond N5-H···O3 2.28 Å	0.59
3	C1-C2-C4-N5 14°; N5-C6-C7-C8 -46°; hydrogen bond N5-H···O9 2.30 Å	0.76
4	C1-C2-C4-N5 17°; N5-C6-C7-C8 -46°; hydrogen bond N5-H···O9 2.30 Å	0.76

**CC(=O)[C@@H]1N[C@@H]1CO**

conformer	shape	relative energy (kcal/mol)
1	C1-C2-C4-N5 -155°; N5-C6-C7-O8 -3°; C6-C7-O8-H17 -71°; hydrogen bond N5-H···O8 2.26 Å; hydrogen bond O8-H···O3 1.89 Å	0.00
2	C1-C2-C4-N5 -175°; N5-C6-C7-O8 -149°; C6-C7-O8-H17 -174°; hydrogen bond N5-H···O3 2.30 Å	0.69
3	C1-C2-C4-N5 -173°; N5-C6-C7-O8 -154°; C6-C7-O8-H17 -70°; hydrogen bond N5-H···O3 2.29 Å	1.33
4	C1-C2-C4-N5 -169°; N5-C6-C7-O8 82°; C6-C7-O8-H17 -62°; hydrogen bond N5-H···O3 2.28 Å	1.48
5	C1-C2-C4-N5 -56°; N5-C6-C7-O8 -149°; C6-C7-O8-H17 66°; hydrogen bond O8-H···O3 2.09 Å	1.60

**CC(=O)[C@@H]1N[C@H]1CO**

conformer	shape	relative energy (kcal/mol)
1	C1-C2-C4-N5 -165°; N5-C6-C7-O8 33°; C6-C7-O8-H17 -44°; hydrogen bond N5-H···O3 2.28 Å; hydrogen bond O8-H···N5 2.22 Å	0.00
2	C1-C2-C4-N5 -165°; N5-C6-C7-O8 -73°; C6-C7-O8-H17 57°; hydrogen bond N5-H···O3 2.27 Å	1.48
3	C1-C2-C4-N5 -168°; N5-C6-C7-O8 151°; C6-C7-O8-H17 172°; hydrogen bond N5-H···O3 2.27 Å	2.70
4	C1-C2-C4-N5 -164°; N5-C6-C7-O8 -90°; C6-C7-O8-H17 176°; hydrogen bond N5-H···O3 2.30 Å	3.93
5	C1-C2-C4-N5 28°; N5-C6-C7-O8 36°; C6-C7-O8-H17 -176°	4.88

**CC(=O)[C@@H]1N[C@@H]1Cc1ccccc1**

conformer	shape	relative energy (kcal/mol)
1	C1-C2-C4-N5 -170°; N5-C6-C7-C8 -153°; C6-C7-C8-C9 105°	0.00
2	C1-C2-C4-N5 -169°; N5-C6-C7-C8 -155°; C6-C7-C8-C9 -75°	0.01
3	C1-C2-C4-N5 -169°; N5-C6-C7-C8 85°; C6-C7-C8-C9 111°; hydrogen bond N5-H···O3 2.30 Å	1.87
4	C1-C2-C4-N5 -171°; N5-C6-C7-C8 -150°; C6-C7-C8-C9 107°	3.61

**CC(=O)[C@@H]1N[C@@H]1Cl**

conformer	shape	relative energy (kcal/mol)
1	C1-C2-C4-N5 -179°; hydrogen bond N5-H···O3 2.27 Å	0.00
2	C1-C2-C4-N5 0°	1.72
3	C1-C2-C4-N5 1°	3.41
4	C1-C2-C4-N5 158°	4.85